## Computed bond lengths and angles (isolated molecules, atoms numbered as in the SMILES, hydrogens last)

### N[C@@H]1CC[C@H](c2ccco2)CC1

bond: length (Å)
N1-C2: 1.461
C2-C3: 1.527
C3-C4: 1.525
C4-C5: 1.534
C5-C6: 1.494
C6:C7: 1.359
C7:C8: 1.434
C8:C9: 1.353
C9:O10: 1.361
C5-C11: 1.531
C11-C12: 1.527
C12-C2: 1.522
O10:C6: 1.366
N1-H13: 1.014
N1-H14: 1.013
C2-H15: 1.096
C3-H16: 1.095
C3-H17: 1.092
C4-H18: 1.089
C4-H19: 1.094
C5-H20: 1.094
C7-H21: 1.076
C8-H22: 1.075
C9-H23: 1.074
C11-H24: 1.091
C11-H25: 1.093
C12-H26: 1.094
C12-H27: 1.090

angle: value (degrees)
N1-C2-C3: 114.5
N1-C2-C12: 108.9
C3-C2-C12: 110.1
C2-C3-C4: 111.5
C3-C4-C5: 111.4
C4-C5-C6: 111.5
C4-C5-C11: 110.1
C6-C5-C11: 111.6
C5-C6-C7: 134.4
C5-C6-O10: 116.0
C7-C6-O10: 109.6
C6-C7-C8: 106.7
C7-C8-C9: 106.0
C8-C9-O10: 110.5

### O=C(O)Cc1ccc(-c2ccncc2)o1

bond: length (Å)
O1=C2: 1.199
C2-O3: 1.349
C2-C4: 1.512
C4-C5: 1.479
C5:C6: 1.357
C6:C7: 1.427
C7:C8: 1.362
C8-C9: 1.452
C9:C10: 1.396
C10:C11: 1.386
C11:N12: 1.337
N12:C13: 1.335
C13:C14: 1.389
C8:O15: 1.364
O15:C5: 1.359
C14:C9: 1.394
O3-H16: 0.966
C4-H17: 1.090
C4-H18: 1.090
C6-H19: 1.076
C7-H20: 1.075
C10-H21: 1.081
C11-H22: 1.082
C13-H23: 1.082
C14-H24: 1.080

angle: value (degrees)
O1-C2-O3: 123.3
O1-C2-C4: 126.2
O3-C2-C4: 110.6
C2-C4-C5: 112.9
C4-C5-C6: 133.4
C4-C5-O15: 116.4
C6-C5-O15: 110.3
C5-C6-C7: 106.3
C6-C7-C8: 106.4
C7-C8-C9: 133.2
C7-C8-O15: 109.7
C9-C8-O15: 117.1
C8-C9-C10: 121.0
C8-C9-C14: 121.6

### O=C(c1nccnn1)[C@]1(S)C[C@H](Cl)C[C@@]1(Br)/N=N/c1ccccc1

bond: length (Å)
O1=C2: 1.205
C2-C3: 1.515
C3:N4: 1.340
N4:C5: 1.319
C5:C6: 1.398
C6:N7: 1.324
N7:N8: 1.335
C2-C9: 1.527
C9-S10: 1.828
C9-C11: 1.534
C11-C12: 1.530
C12-Cl13: 1.788
C12-C14: 1.537
C14-C15: 1.533
C15-Br16: 1.975
C15-N17: 1.444
N17=N18: 1.240
N18-C19: 1.425
C19:C20: 1.390
C20:C21: 1.390
C21:C22: 1.390
C22:C23: 1.395
C23:C24: 1.385
N8:C3: 1.328
C15-C9: 1.554
C24:C19: 1.396
C5-H25: 1.082
C6-H26: 1.080
S10-H27: 1.339
C11-H28: 1.087
C11-H29: 1.087
C12-H30: 1.085
C14-H31: 1.089
C14-H32: 1.086
C20-H33: 1.081
C21-H34: 1.080
C22-H35: 1.081
C23-H36: 1.081
C24-H37: 1.080

angle: value (degrees)
O1-C2-C3: 119.0
O1-C2-C9: 121.3
C3-C2-C9: 119.7
C2-C3-N4: 116.1
C2-C3-N8: 117.2
N4-C3-N8: 126.7
C3-N4-C5: 114.2
N4-C5-C6: 120.9
C5-C6-N7: 121.7
C6-N7-N8: 117.6
N7-N8-C3: 118.7
C2-C9-S10: 108.9
C2-C9-C11: 110.8
C2-C9-C15: 115.8

### C[Si](C)(C)/C(=C/C(N)=O)C1CC1

bond: length (Å)
C1-Si2: 1.870
Si2-C3: 1.870
Si2-C4: 1.872
Si2-C5: 1.893
C5=C6: 1.351
C6-C7: 1.488
C7-N8: 1.367
C7=O9: 1.219
C5-C10: 1.482
C10-C11: 1.510
C11-C12: 1.494
C12-C10: 1.517
C1-H13: 1.091
C1-H14: 1.092
C1-H15: 1.089
C3-H16: 1.091
C3-H17: 1.092
C3-H18: 1.091
C4-H19: 1.091
C4-H20: 1.092
C4-H21: 1.089
C6-H22: 1.084
N8-H23: 1.003
N8-H24: 1.001
C10-H25: 1.077
C11-H26: 1.079
C11-H27: 1.079
C12-H28: 1.079
C12-H29: 1.079

angle: value (degrees)
C1-Si2-C3: 108.2
C1-Si2-C4: 110.4
C1-Si2-C5: 109.0
C3-Si2-C4: 107.2
C3-Si2-C5: 109.5
C4-Si2-C5: 112.4
Si2-C5-C6: 116.0
Si2-C5-C10: 122.2
C6-C5-C10: 121.7
C5-C6-C7: 127.4
C6-C7-N8: 113.2
C6-C7-O9: 125.9
N8-C7-O9: 121.0
C5-C10-C11: 122.2